# Geometry, calculated (isolated molecules, Å, at the energy minimum)

## C=CC(=C)[C@@H]1CO1, C6H8O

Rotational constants (GHz): 4.499, 2.158, 1.581

15
C6H8O
C -0.5091 -0.5633 0.7399
H 2.5837 1.9647 0.3835
H -1.3055 1.2059 -2.1108
H 1.8226 0.5210 1.2408
C 1.7631 1.2676 0.4614
H -2.2182 -0.1850 -1.2810
H -0.3751 -0.1665 1.7407
C -0.4245 0.4290 -0.3638
C 0.7260 1.3296 -0.3820
O -1.5333 -1.5470 0.6451
H 0.7152 2.0891 -1.1549
C -1.3739 0.4869 -1.3066
H 0.1919 -2.5756 1.3426
C -0.1751 -1.9740 0.5211
H 0.1123 -2.2824 -0.4760

## C=CC(=C)C=C, C6H8

Rotational constants (GHz): 5.611, 2.898, 1.978

14
C6H8
H 2.4644 2.0632 0.6905
H -2.5699 0.4293 -1.7452
C -2.0082 0.0230 -0.9170
C 1.3091 0.3027 0.6602
C -0.0972 -1.6812 0.7110
C 1.5995 1.5550 0.2911
H 0.5162 -2.0786 1.5079
C 0.1619 -0.4728 0.1835
C -0.6755 0.0883 -0.8921
H 0.9802 2.1020 -0.4056
H -0.1543 0.5855 -1.7021
H -0.9131 -2.2889 0.3482
H -2.5632 -0.4282 -0.1058
H 1.9502 -0.1994 1.3754

## C=CC(=C)/C=C/B(O)O, C6H9BO2

Rotational constants (GHz): 3.544, 0.718, 0.604

18
C6H9BO2
H 0.0864 2.0456 -0.7126
C 2.1340 1.9449 -1.1200
O -3.1937 -1.7258 -1.1371
H -3.1040 -1.1251 -1.8758
C 1.0000 0.5449 0.5878
H 1.9284 -0.2836 2.2945
C 1.9544 0.4835 1.5330
H 2.7610 1.2015 1.5633
C 1.0309 1.5745 -0.4665
H -1.0302 0.1360 -1.1790
C -1.0699 -0.5274 -0.3196
H -2.9945 -2.9964 0.8528
H 2.1054 2.7265 -1.8651
H 3.0853 1.4674 -0.9291
B -2.2086 -1.5774 -0.1969
O -2.2472 -2.3966 0.8909
C -0.1068 -0.4114 0.6130
H -0.1308 -1.0811 1.4664

## C=CC(=C)/C=C\B(O)O, C6H9BO2

Rotational constants (GHz): 2.876, 0.937, 0.861

18
C6H9BO2
C 0.9553 0.1922 -0.4658
H 0.0446 0.6006 -2.3332
B -2.1959 -0.2414 -0.0617
H 2.8992 0.3737 2.3868
O -3.4558 -0.7309 0.1163
O -2.0392 1.1102 -0.1342
H 2.5113 1.5121 0.2770
H 1.5935 -0.8698 1.9813
H 0.9447 -1.9545 -0.1794
H 1.2723 1.8536 -1.7324
C 0.2726 -1.1040 -0.2522
C 1.9401 0.6259 0.5286
C 2.1568 0.0070 1.6940
C 0.7379 0.9267 -1.5712
H -1.1255 1.3627 -0.2908
H -4.1021 -0.0231 0.1629
C -1.0489 -1.3049 -0.1285
H -1.3608 -2.3361 0.0026